## Reaction enthalpies from bond strengths (calculated, isolated molecules, 298.15 K, bond dissociation enthalpies in kcal/mol, ±0.6 kcal/mol)

O=C(O)CC(=O)Oc1ccc(F)cc1 + F → FF + O=C(O)CC(=O)Oc1ccccc1; broken F-C in O=C(O)CC(=O)Oc1ccc(F)cc1 126.5, F-H in F 136.3; formed F-F in FF 38.3, C-H in O=C(O)CC(=O)Oc1ccccc1 113.4; ΔH 262.8 - 151.7 = 111.1 kcal/mol

O=C(O)CC(=O)Oc1cccs1 + Br → O=C(O)CC(=O)OBr + c1ccsc1; broken O-C in O=C(O)CC(=O)Oc1cccs1 101.2, Br-H in Br 87.2; formed O-Br in O=C(O)CC(=O)OBr 43.7, C-H in c1ccsc1 117.9; ΔH 188.4 - 161.6 = 26.8 kcal/mol

O=C(O)CC(=O)Oc1ccncc1 + N → NOC(=O)CC(=O)O + c1ccncc1; broken O-C in O=C(O)CC(=O)Oc1ccncc1 101.6, N-H in N 107.2; formed O-N in NOC(=O)CC(=O)O 59.0, C-H in c1ccncc1 111.9; ΔH 208.8 - 170.9 = 37.9 kcal/mol